**Bond dissociation enthalpy by substituent, computed (gas phase, 298.15 K, machine-learned potential, ±0.6 kcal/mol)**

substituent,molecule,product,bond dissociation enthalpy (kcal/mol)
benzyl,CP(C)(=O)CC(=O)OCCc1ccccc1,CP(C)(=O)CC(=O)O[CH]Cc1ccccc1 + [H],98.4
nitro,CP(C)(=O)CC(=O)OC[N+](=O)[O-],CP(C)(=O)CC(=O)O[CH][N+](=O)[O-] + [H],99.7
acetyl,CC(=O)COC(=O)CP(C)(C)=O,CC(=O)[CH]OC(=O)CP(C)(C)=O + [H],93.1
carbamoyl,CP(C)(=O)CC(=O)OCC(N)=O,CP(C)(=O)CC(=O)O[CH]C(N)=O + [H],96.8
acetamido,CC(=O)NCOC(=O)CP(C)(C)=O,CC(=O)N[CH]OC(=O)CP(C)(C)=O + [H],100.2
H,COC(=O)CP(C)(C)=O,[CH2]OC(=O)CP(C)(C)=O + [H],99.6
chloro,CP(C)(=O)CC(=O)OCCl,CP(C)(=O)CC(=O)O[CH]Cl + [H],99.4